Relaxed molecules, calculated positions (Å). Atoms in the order of the SMILES, hydrogens last

C[Si](C)(C)CC(=O)[C@@H](O)C#N

C1: at (2.07, 0.18, 1.51)
Si2: at (0.61, 0.82, 0.55)
C3: at (0.84, 2.61, 0.07)
C4: at (-0.95, 0.59, 1.53)
C5: at (0.53, -0.17, -1.08)
C6: at (-0.04, -1.52, -0.89)
O7: at (0.46, -2.39, -0.22)
C8: at (-1.38, -1.86, -1.58)
O9: at (-1.85, -3.10, -1.17)
C10: at (-2.37, -0.80, -1.35)
N11: at (-3.12, 0.07, -1.18)
H12: at (3.00, 0.34, 0.97)
H13: at (2.15, 0.68, 2.48)
H14: at (1.97, -0.89, 1.69)
H15: at (0.97, 3.23, 0.95)
H16: at (1.73, 2.74, -0.56)
H17: at (-0.02, 2.98, -0.48)
H18: at (-1.83, 0.97, 1.00)
H19: at (-1.13, -0.46, 1.76)
H20: at (-0.87, 1.13, 2.48)
H21: at (-0.02, 0.40, -1.84)
H22: at (1.57, -0.27, -1.41)
H23: at (-1.17, -1.86, -2.66)
H24: at (-1.15, -3.44, -0.59)

Angles: C1–Si2–C3 111°, C1–Si2–C4 110°, C1–Si2–C5 107°, C3–Si2–C4 111°, C3–Si2–C5 106°, C4–Si2–C5 111°, Si2–C5–C6 112°, C5–C6–O7 125°, C5–C6–C8 119°, O7–C6–C8 117°, C6–C8–O9 111°, C6–C8–C10 111°, O9–C8–C10 112°, C8–C10–N11 178°

NC(=O)CC[C@@H](Br)C(=O)O

N1: at (-2.70, 0.65, 0.92)
C2: at (-1.55, -0.08, 0.93)
O3: at (-1.00, -0.41, 1.97)
C4: at (-1.02, -0.45, -0.44)
C5: at (0.30, -1.21, -0.38)
C6: at (1.44, -0.38, 0.16)
Br7: at (3.06, -1.47, 0.25)
C8: at (1.78, 0.80, -0.72)
O9: at (1.46, 0.91, -1.88)
O10: at (2.48, 1.73, -0.06)
H11: at (-3.16, 0.89, 0.07)
H12: at (-3.11, 0.90, 1.80)
H13: at (-1.77, -1.06, -0.94)
H14: at (-0.91, 0.46, -1.04)
H15: at (0.19, -2.08, 0.26)
H16: at (0.56, -1.56, -1.38)
H17: at (1.26, -0.05, 1.17)
H18: at (2.69, 2.43, -0.70)

Angles: N1–C2–O3 122°, N1–C2–C4 115°, O3–C2–C4 123°, C2–C4–C5 113°, C4–C5–C6 113°, C5–C6–Br7 110°, C5–C6–C8 113°, Br7–C6–C8 106°, C6–C8–O9 125°, C6–C8–O10 112°, O9–C8–O10 123°

C=C[C@@H](CF)S/C=C\Cc1ccccc1

C1: at (-2.50, 0.60, -3.66)
C2: at (-1.28, 1.11, -3.73)
C3: at (-0.56, 1.81, -2.62)
C4: at (-1.38, 2.06, -1.37)
F5: at (-2.45, 2.89, -1.64)
S6: at (0.96, 0.92, -2.16)
C7: at (0.29, -0.62, -1.65)
C8: at (0.76, -1.35, -0.63)
C9: at (1.85, -0.95, 0.31)
C10: at (1.37, -0.93, 1.74)
C11: at (1.94, -1.74, 2.72)
C12: at (1.49, -1.71, 4.03)
C13: at (0.44, -0.86, 4.39)
C14: at (-0.14, -0.05, 3.42)
C15: at (0.32, -0.08, 2.11)
H16: at (-3.12, 0.68, -2.78)
H17: at (-2.94, 0.09, -4.51)
H18: at (-0.71, 1.01, -4.65)
H19: at (-0.18, 2.77, -2.98)
H20: at (-0.76, 2.54, -0.61)
H21: at (-1.77, 1.12, -0.97)
H22: at (-0.52, -1.00, -2.26)
H23: at (0.29, -2.31, -0.44)
H24: at (2.23, 0.04, 0.04)
H25: at (2.68, -1.65, 0.23)
H26: at (2.76, -2.40, 2.45)
H27: at (1.94, -2.34, 4.78)
H28: at (0.08, -0.84, 5.40)
H29: at (-0.95, 0.62, 3.69)
H30: at (-0.14, 0.55, 1.36)

Angles: C1–C2–C3 126°, C2–C3–C4 115°, C2–C3–S6 111°, C4–C3–S6 109°, C3–C4–F5 111°, C3–S6–C7 101°, S6–C7–C8 124°, C7–C8–C9 126°, C8–C9–C10 112°, C9–C10–C11 122°, C9–C10–C15 120°, C11–C10–C15 118°, C10–C11–C12 121°, C11–C12–C13 120°, C12–C13–C14 119°, C13–C14–C15 120°, C10–C15–C14 121°

O=C/C=C\C(=O)C[C@@H]1CO1

O1: at (-0.43, -1.05, -4.51)
C2: at (-0.22, -0.50, -3.45)
C3: at (-0.29, -1.27, -2.18)
C4: at (-0.17, -0.78, -0.94)
C5: at (0.04, 0.66, -0.60)
O6: at (-0.30, 1.57, -1.33)
C7: at (0.66, 0.93, 0.76)
C8: at (-0.32, 0.63, 1.86)
C9: at (0.13, 0.11, 3.15)
O10: at (-0.48, -0.76, 2.19)
H11: at (0.04, 0.56, -3.39)
H12: at (-0.44, -2.33, -2.32)
H13: at (-0.18, -1.46, -0.10)
H14: at (1.54, 0.31, 0.89)
H15: at (0.94, 1.98, 0.79)
H16: at (-1.25, 1.18, 1.83)
H17: at (1.19, -0.06, 3.31)
H18: at (-0.46, 0.29, 4.04)

Angles: O1–C2–C3 120°, C2–C3–C4 127°, C3–C4–C5 125°, C4–C5–O6 123°, C4–C5–C7 116°, O6–C5–C7 121°, C5–C7–C8 111°, C7–C8–C9 121°, C7–C8–O10 116°, C9–C8–O10 59°, C8–C9–O10 60°, C8–O10–C9 61°